Conformers (calculated, isolated molecules, atoms numbered as in the SMILES, hydrogens last, ±0.1 kcal/mol):

**O=Cc1ccc(C(=O)O)cc1**

| conformer | shape | relative energy (kcal/mol) |
| --- | --- | --- |
| 1 | O1-C2-C3-C4 0°; C5-C6-C7-O8 180°; C6-C7-O9-H15 180° | 0.00 |
| 2 | O1-C2-C3-C4 180°; C5-C6-C7-O8 -21°; C6-C7-O9-H15 -7° | 6.28 |

**O=Cc1ccc(C2CCC2)cc1**

| conformer | shape | relative energy (kcal/mol) |
| --- | --- | --- |
| 1 | O1-C2-C3-C4 0°; C5-C6-C7-C8 126° | 0.00 |
| 2 | O1-C2-C3-C4 0°; C5-C6-C7-C8 42° | 1.86 |

**O=S(=O)(O)Oc1ccc(F)cc1**

| conformer | shape | relative energy (kcal/mol) |
| --- | --- | --- |
| 1 | O1-S2-O4-H13 -148°; O1-S2-O5-C6 -177°; S2-O5-C6-C7 102° | 0.00 |
| 2 | O1-S2-O4-H13 158°; O1-S2-O5-C6 42°; S2-O5-C6-C7 104° | 0.14 |
| 3 | O1-S2-O4-H13 30°; O1-S2-O5-C6 -178°; S2-O5-C6-C7 -179° | 1.33 |
| 4 | O1-S2-O4-H13 -159°; O1-S2-O5-C6 68°; S2-O5-C6-C7 179° | 2.23 |